## Conformers (calculated, gas phase, atoms numbered as in the SMILES, hydrogens last, ±0.004 eV)

### N[C@@H]1NCNC[C@@H]1NC(=O)c1ccncn1

conformer: shape | energy above the lowest (eV)
1: H17-N1-C2-N3 69°; C6-C7-N8-C9 92°; C7-N8-C9-O10 2°; N8-C9-C11-C12 -178°; N1 on C2 equatorial; N8 on C7 axial | 0.000
2: H17-N1-C2-N3 60°; C6-C7-N8-C9 80°; C7-N8-C9-O10 0°; N8-C9-C11-C12 180°; N1 on C2 axial; N8 on C7 equatorial | 0.084
3: H17-N1-C2-N3 69°; C6-C7-N8-C9 107°; C7-N8-C9-O10 168°; N8-C9-C11-C12 155°; N1 on C2 equatorial; N8 on C7 axial | 0.307

### COC(C[Si](C)(C)C)(OC)C1CCC1

1: C1-O2-C3-C4 178°; O2-C3-C4-Si5 -64°; C3-C4-Si5-C6 44°; O2-C3-O9-C10 -60°; O2-C3-C11-C12 175° | 0.000
2: C1-O2-C3-C4 58°; O2-C3-C4-Si5 -109°; C3-C4-Si5-C6 173°; O2-C3-O9-C10 -60°; O2-C3-C11-C12 177° | 0.065
3: C1-O2-C3-C4 177°; O2-C3-C4-Si5 10°; C3-C4-Si5-C6 56°; O2-C3-O9-C10 -60°; O2-C3-C11-C12 62° | 0.092
4: C1-O2-C3-C4 -177°; O2-C3-C4-Si5 -59°; C3-C4-Si5-C6 158°; O2-C3-O9-C10 -61°; O2-C3-C11-C12 47° | 0.122

### CC(=O)N[C@@H]1CC[C@@H](C(N)=O)C1=O

1: C1-C2-N4-C5 175°; C2-N4-C5-C6 71°; C7-C8-C9-N10 170°; C8-C9-N10-H24 -173°; hydrogen bond N10-H···O13 2.09 Å | 0.000
2: C1-C2-N4-C5 -172°; C2-N4-C5-C6 -77°; C7-C8-C9-N10 171°; C8-C9-N10-H24 -174°; hydrogen bond N10-H···O13 2.16 Å | 0.009
3: C1-C2-N4-C5 -170°; C2-N4-C5-C6 -78°; C7-C8-C9-N10 173°; C8-C9-N10-H24 -18°; hydrogen bond N10-H···O13 2.18 Å | 0.010
4: C1-C2-N4-C5 -172°; C2-N4-C5-C6 -78°; C7-C8-C9-N10 174°; C8-C9-N10-H24 -173°; hydrogen bond N10-H···O13 2.19 Å | 0.017

### CS(=O)(=O)CC(=O)c1cncnc1

1: C1-S2-C5-C6 66°; S2-C5-C6-O7 -87°; C5-C6-C8-C9 167° | 0.000
2: C1-S2-C5-C6 -162°; S2-C5-C6-O7 105°; C5-C6-C8-C9 -6° | 0.121
3: C1-S2-C5-C6 -158°; S2-C5-C6-O7 108°; C5-C6-C8-C9 173° | 0.121

### O=C(O)[C@@H](Cl)c1cccc2nc(O)ccc12

1: O1-C2-O3-H17 -2°; O1-C2-C4-Cl5 -17°; C2-C4-C6-C7 118°; N11-C12-O13-H22 0° | 0.000
2: O1-C2-O3-H17 -1°; O1-C2-C4-Cl5 122°; C2-C4-C6-C7 -102°; N11-C12-O13-H22 0° | 0.030
3: O1-C2-O3-H17 -2°; O1-C2-C4-Cl5 -30°; C2-C4-C6-C7 -77°; N11-C12-O13-H22 0° | 0.062

### O[C@@H]1N[C@H]1C1CCC1

1: H9-O1-C2-N3 7°; N3-C4-C5-C6 174° | 0.000
2: H9-O1-C2-N3 10°; N3-C4-C5-C6 44° | 0.004
3: H9-O1-C2-N3 7°; N3-C4-C5-C6 -85° | 0.029
4: H9-O1-C2-N3 6°; N3-C4-C5-C6 155° | 0.037
5: H9-O1-C2-N3 -87°; N3-C4-C5-C6 -89° | 0.039